## Computed enthalpies of isomers of C6H9F2N3O3 (gas phase, 298.15 K, ±1 kJ/mol)

isomer: relative enthalpy (kJ/mol)
CO[C@@H](N)[C@H](CF)Oc1nc(F)no1: 8.2
CO[C@@H](N)[C@@H](CF)Oc1nc(F)no1: 0.0